**Vibrations (computed, gas phase, harmonic)**

O=C(C[C@H]1C[C@H]2[C@@H](CSCN[C@H]2S)[C@H]1[C@H](F)[N+](=O)[O-])c1nncs1, C13H17FN4O3S3:

Vibrational wavenumbers, cm⁻¹: 12, 22, 35, 38, 61, 69, 77, 91, 114, 124, 151, 156, 167, 176, 200, 208, 231, 256, 285, 299, 316, 329, 354, 372, 393, 405, 462, 467, 475, 494, 510, 532, 563, 600, 621, 628, 639, 649, 666, 699, 707, 751, 767, 779, 787, 793, 823, 845, 870, 886, 896, 922, 924, 943, 957, 967, 978, 1001, 1019, 1059, 1063, 1069, 1098, 1125, 1137, 1161, 1177, 1180, 1193, 1217, 1236, 1250, 1256, 1264, 1274, 1280, 1300, 1312, 1321, 1326, 1334, 1348, 1349, 1365, 1368, 1380, 1391, 1396, 1410, 1413, 1417, 1432, 1456, 1471, 1478, 1482, 1495, 1515, 1631, 1747, 2678, 3039, 3040, 3043, 3047, 3051, 3054, 3056, 3058, 3075, 3099, 3101, 3108, 3113, 3129, 3245, 3564
Zero-point energy: 815 kJ/mol
Entropy at 298.15 K (vibrations below 60 cm^-1 counted as 60): 665.9 J/(mol K)
Rotational constants (GHz): 0.366, 0.100, 0.088

O=C(C[C@H]1C[C@H]2[C@@H](CSCN[C@H]2S)[C@@H]1[C@H](F)[N+](=O)[O-])c1nncs1, C13H17FN4O3S3:

Vibrational wavenumbers, cm⁻¹: 15, 21, 31, 40, 47, 57, 68, 78, 96, 119, 127, 150, 167, 188, 192, 207, 232, 252, 258, 285, 308, 319, 342, 364, 375, 412, 429, 453, 480, 497, 505, 538, 560, 602, 630, 638, 664, 676, 690, 708, 719, 746, 769, 772, 782, 793, 833, 845, 891, 894, 908, 923, 935, 945, 969, 981, 998, 1008, 1033, 1055, 1061, 1073, 1087, 1120, 1124, 1142, 1148, 1158, 1188, 1206, 1237, 1246, 1253, 1256, 1267, 1278, 1290, 1296, 1305, 1320, 1327, 1337, 1344, 1351, 1358, 1378, 1385, 1393, 1399, 1412, 1417, 1430, 1471, 1478, 1480, 1495, 1496, 1505, 1626, 1743, 2709, 3016, 3044, 3047, 3051, 3059, 3064, 3066, 3088, 3090, 3096, 3101, 3118, 3124, 3128, 3245, 3542
Zero-point energy: 814 kJ/mol
Entropy at 298.15 K (vibrations below 60 cm^-1 counted as 60): 673.5 J/(mol K)
Rotational constants (GHz): 0.331, 0.116, 0.110

O=C(C[C@H]1C[C@H]2OCCCC[C@H]12)c1cccc(O)n1, C15H19NO3:

Vibrational wavenumbers, cm⁻¹: 19, 25, 47, 65, 95, 119, 144, 176, 210, 222, 249, 266, 284, 332, 350, 373, 389, 429, 437, 474, 488, 498, 515, 527, 541, 572, 631, 662, 673, 744, 748, 773, 804, 824, 847, 880, 891, 920, 929, 939, 944, 968, 1007, 1011, 1013, 1029, 1042, 1054, 1090, 1092, 1109, 1114, 1132, 1141, 1159, 1159, 1177, 1199, 1214, 1227, 1242, 1245, 1257, 1261, 1267, 1280, 1308, 1329, 1331, 1347, 1359, 1368, 1372, 1386, 1394, 1402, 1416, 1439, 1445, 1480, 1484, 1492, 1496, 1503, 1508, 1510, 1630, 1652, 1750, 2974, 2978, 3024, 3025, 3030, 3033, 3044, 3060, 3063, 3070, 3076, 3077, 3091, 3100, 3129, 3198, 3224, 3231, 3793
Zero-point energy: 844 kJ/mol
Entropy at 298.15 K (vibrations below 60 cm^-1 counted as 60): 545.8 J/(mol K)
Rotational constants (GHz): 0.900, 0.157, 0.145